Computed tautomeric equilibria (isolated molecules, 298.15 K, ±0.02 eV)

{"tautomer_a": "CC(=O)C1CCCC1C(N)=O", "tautomer_b": "C=C(O)C1CCCC1C(N)=O", "delta_h_a_to_b_ev": 0.520, "delta_g_a_to_b_ev": 0.552, "b_at_equilibrium": "<1"}
{"tautomer_a": "CC(=O)C1CCCC1C(N)=O", "tautomer_b": "CC(O)=C1CCCC1C(=N)O", "delta_h_a_to_b_ev": 0.952, "delta_g_a_to_b_ev": 0.960, "b_at_equilibrium": "<1"}
{"tautomer_a": "CC(=O)C1CCCC1C(N)=O", "tautomer_b": "CC(=O)C1CCCC1C(=N)O", "delta_h_a_to_b_ev": 0.622, "delta_g_a_to_b_ev": 0.615, "b_at_equilibrium": "<1"}
{"tautomer_a": "CC(=O)C1CCCC1C(N)=O", "tautomer_b": "CC(=O)C1CCCC1=C(N)O", "delta_h_a_to_b_ev": 0.911, "delta_g_a_to_b_ev": 0.938, "b_at_equilibrium": "<1"}